**Electron affinities of radicals (calculated, gas phase, 298.15 K, machine-learned potential, ±0.02 eV)**

| radical | anion | electron affinity (eV) |
| --- | --- | --- |
| [CH2]C(=O)c1cccc(S(=O)(=O)NC[N+](=O)[O-])c1 | [CH2-]C(=O)c1cccc(S(=O)(=O)NC[N+](=O)[O-])c1 | 2.517 |
| [CH2]C(=O)Sc1cccc(Cl)c1 | [CH2-]C(=O)Sc1cccc(Cl)c1 | 2.561 |
| [C]#CCC(C=C)OCC=C | [C-]#CCC(C=C)OCC=C | 3.028 |
| [NH]C(=O)N1CCOC([N+](=O)[O-])C1 | [NH-]C(=O)N1CCOC([N+](=O)[O-])C1 | 3.143 |
| CC(=O)c1cccc(S(=O)(=O)[N]C[N+](=O)[O-])c1 | CC(=O)c1cccc(S(=O)(=O)[N-]C[N+](=O)[O-])c1 | 4.244 |